Distorted molecules, calculated positions (nm) and forces (kJ/mol/nm, ±9). Atoms in the order of the SMILES, hydrogens last

Nc1cc(-c2ccc([N+](=O)[O-])cc2)no1

Energy above the relaxed shape: 14.8 kJ/mol

22
positions, forces
N 0.2000 -0.2592 -0.3509 9 7 14
C 0.1665 -0.1701 -0.2525 -7 1 5
C 0.0542 -0.1498 -0.1784 11 -7 -4
C 0.0926 -0.0459 -0.0895 5 -2 1
C 0.0125 0.0183 0.0155 -14 -5 4
C 0.0628 0.1287 0.0851 -27 -38 -16
C -0.0123 0.1891 0.1845 -1282 -2863 -1824
C -0.1381 0.1381 0.2131 -19 -59 -44
N -0.2183 0.2018 0.3182 -8 -27 -8
O -0.3283 0.1542 0.3424 5 6 -4
O -0.1702 0.2986 0.3753 28 8 -12
C -0.1908 0.0290 0.1461 -17 15 29
C -0.1144 -0.0306 0.0468 13 -4 -22
N 0.2167 -0.0074 -0.1088 7 -8 -1
O 0.2641 -0.0873 -0.2138 -8 7 -3
H 0.1224 -0.2934 -0.4048 -20 -10 -6
H 0.2778 -0.2303 -0.4078 15 6 -8
H -0.0398 -0.2011 -0.1862 -3 -2 -4
H 0.1610 0.1661 0.0605 6 6 2
H 0.0215 0.2676 0.2351 1308 2974 1902
H -0.2889 -0.0074 0.1719 -5 -8 -5
H -0.1539 -0.1162 -0.0060 3 3 3

Bond to hydrogen, length, relaxed length, force on H away from its neighbour:
N1–H16 0.1005 0.1005 22
N1–H17 0.1006 0.1006 18
C3–H18 0.1074 0.1074 4
C6–H19 0.1079 0.1079 7
C7–H20 0.0993 0.1079 3765
C12–H21 0.1078 0.1078 6
C13–H22 0.1081 0.1081 -5

Cc1ccc(C/N=C/CN)cc1

Energy above the relaxed shape: 53.5 kJ/mol

26
positions, forces
C 0.2359 -0.0041 -0.3686 383 -573 251
C 0.1698 -0.0300 -0.2341 4802 1731 68
C 0.0461 -0.0746 -0.2231 -3769 -989 -667
C -0.0139 -0.0960 -0.1007 831 -71 1830
C 0.0630 -0.0751 0.0193 -2948 -724 -1390
C -0.0029 -0.1015 0.1535 970 1496 214
N -0.1279 -0.0260 0.1627 -89 -776 -750
C -0.1418 0.0571 0.2559 1934 -513 621
C -0.2583 0.1404 0.2751 -2596 706 777
N -0.3688 0.1210 0.1771 172 309 2503
C 0.1898 -0.0298 0.0047 1540 486 2104
C 0.2467 -0.0049 -0.1164 21 -331 -1958
H 0.2536 -0.0984 -0.4218 -175 168 50
H 0.3339 0.0451 -0.3623 -305 -113 333
H 0.1743 0.0585 -0.4296 -447 285 -442
H -0.0157 -0.0911 -0.3130 441 51 407
H -0.1160 -0.1308 -0.0936 25 51 23
H 0.0708 -0.0719 0.2345 -721 -392 -558
H -0.0247 -0.2058 0.1594 -231 -685 264
H -0.0594 0.0696 0.3283 -168 126 42
H -0.3003 0.1238 0.3800 517 111 -1195
H -0.2298 0.2462 0.2746 59 -131 -49
H -0.3303 0.1375 0.0893 589 160 -1810
H -0.3932 0.0239 0.1810 -135 -368 -199
H 0.2472 -0.0131 0.0976 -148 -35 -559
H 0.3517 0.0251 -0.1260 -549 21 91

Bond to hydrogen, length, relaxed length, force on H away from its neighbour:
C1–H13 0.1097 0.1091 -197
C1–H14 0.1098 0.1088 -304
C1–H15 0.1069 0.1089 676
C3–H16 0.1103 0.1083 -586
C4–H17 0.1081 0.1082 -39
C6–H18 0.1134 0.1096 -969
C6–H19 0.1067 0.1091 731
C8–H20 0.1104 0.1098 -84
C9–H21 0.1142 0.1093 -1304
C9–H22 0.1096 0.1093 -111
N10–H23 0.0973 0.1013 1894
N10–H24 0.1002 0.1013 382
C11–H25 0.1105 0.1083 -552
C12–H26 0.1096 0.1083 -528